Calculated electron affinities of radicals (isolated molecules, 298.15 K, machine-learned potential, ±0.5 kcal/mol)

| radical | anion | electron affinity (kcal/mol) |
| --- | --- | --- |
| CO[C]1CC(OC)OC1=O | CO[C-]1CC(OC)OC1=O | 32.7 |